Bond lengths and angles (computed, isolated molecules, atoms numbered as in the SMILES, hydrogens last):

**O=C(O)c1cncc(C(=O)O)c1**

bond	length (Å)
O1=C2	1.204
C2-O3	1.346
C2-C4	1.483
C4:C5	1.394
C5:N6	1.336
N6:C7	1.332
C7:C8	1.396
C8-C9	1.483
C9=O10	1.204
C9-O11	1.346
C8:C12	1.387
C12:C4	1.390

angle	value (degrees)
O1-C2-O3	123.0
O1-C2-C4	124.3
O3-C2-C4	112.7
C2-C4-C5	122.5
C2-C4-C12	118.6
C5-C4-C12	118.9
C4-C5-N6	123.5
C5-N6-C7	117.1
N6-C7-C8	123.7
C7-C8-C9	118.5
C7-C8-C12	118.8
C9-C8-C12	122.8
C8-C9-O10	124.5
C8-C9-O11	112.5

**CC(C)[C@H]1C[C@H]1/C=C\[N+](=O)[O-]**

bond	length (Å)
C1-C2	1.525
C2-C3	1.524
C2-C4	1.509
C4-C5	1.487
C5-C6	1.522
C6-C7	1.460
C7=C8	1.337
C8-N9	1.448
N9=O10	1.226
N9-O11	1.225
C6-C4	1.524

angle	value (degrees)
C1-C2-C3	111.2
C1-C2-C4	109.6
C3-C2-C4	110.8
C2-C4-C5	121.3
C2-C4-C6	122.7
C5-C4-C6	60.7
C4-C5-C6	60.8
C5-C6-C7	117.6
C5-C6-C4	58.5
C7-C6-C4	119.3
C6-C7-C8	131.0
C7-C8-N9	125.6
C8-N9-O10	115.5
C8-N9-O11	120.0

**CC(C)[C@H]1C[C@@H]1/C=C\[N+](=O)[O-]**

bond	length (Å)
C1-C2	1.524
C2-C3	1.523
C2-C4	1.508
C4-C5	1.487
C5-C6	1.520
C6-C7	1.459
C7=C8	1.337
C8-N9	1.447
N9=O10	1.225
N9-O11	1.226
C6-C4	1.518

angle	value (degrees)
C1-C2-C3	111.3
C1-C2-C4	110.3
C3-C2-C4	110.7
C2-C4-C5	120.8
C2-C4-C6	118.3
C5-C4-C6	60.7
C4-C5-C6	60.6
C5-C6-C7	117.3
C5-C6-C4	58.6
C7-C6-C4	117.3
C6-C7-C8	131.3
C7-C8-N9	125.2
C8-N9-O10	119.9
C8-N9-O11	115.6